Calculated bond dissociation enthalpy by substituent (isolated molecules, 298.15 K, ±0.5 kcal/mol)

substituent	molecule	product	bond dissociation enthalpy (kcal/mol)
2-furyl	CC(=O)OC(C)Cc1ccco1	[CH3] + CC(Cc1ccco1)O[C]=O	93.3
benzyl	CC(=O)OC(C)CCc1ccccc1	[CH3] + CC(CCc1ccccc1)O[C]=O	93.4
4-aminophenyl	CC(=O)OC(C)Cc1ccc(N)cc1	[CH3] + CC(Cc1ccc(N)cc1)O[C]=O	93.6
amino	CC(=O)OC(C)CN	[CH3] + CC(CN)O[C]=O	93.6
dimethylamino	CC(=O)OC(C)CN(C)C	[CH3] + CC(CN(C)C)O[C]=O	93.6
propynyl	CC#CCC(C)OC(C)=O	CC#CCC(C)O[C]=O + [CH3]	93.9
2-thienyl	CC(=O)OC(C)Cc1cccs1	[CH3] + CC(Cc1cccs1)O[C]=O	93.9
methoxycarbonyl	COC(=O)CC(C)OC(C)=O	COC(=O)CC(C)O[C]=O + [CH3]	94.1
formyl	CC(=O)OC(C)CC=O	[CH3] + CC(CC=O)O[C]=O	94.1
4-cyanophenyl	CC(=O)OC(C)Cc1ccc(C#N)cc1	[CH3] + CC(Cc1ccc(C#N)cc1)O[C]=O	94.4
4-nitrophenyl	CC(=O)OC(C)Cc1ccc([N+](=O)[O-])cc1	[CH3] + CC(Cc1ccc([N+](=O)[O-])cc1)O[C]=O	94.5
carbamoyl	CC(=O)OC(C)CC(N)=O	[CH3] + CC(CC(N)=O)O[C]=O	95.0